## Bond lengths and angles, computed (isolated molecules, atoms numbered as in the SMILES, hydrogens last)

### C=C(/C=C\C(=O)OC)c1cccs1

bond	length (Å)
C1=C2	1.344
C2-C3	1.474
C3=C4	1.340
C4-C5	1.483
C5=O6	1.207
C5-O7	1.338
O7-C8	1.432
C2-C9	1.468
C9:C10	1.372
C10:C11	1.421
C11:C12	1.366
C12:S13	1.712
S13:C9	1.722

angle	value (degrees)
C1-C2-C3	118.8
C1-C2-C9	121.5
C3-C2-C9	119.6
C2-C3-C4	128.4
C3-C4-C5	126.6
C4-C5-O6	123.4
C4-C5-O7	112.4
O6-C5-O7	124.1
C5-O7-C8	114.3
C2-C9-C10	128.3
C2-C9-S13	121.0
C10-C9-S13	110.7
C9-C10-C11	112.9
C10-C11-C12	112.4

### CSCC(=O)/C=C(\O)N(C)C

bond	length (Å)
C1-S2	1.801
S2-C3	1.810
C3-C4	1.507
C4=O5	1.260
C4-C6	1.410
C6=C7	1.397
C7-O8	1.315
C7-N9	1.343
N9-C10	1.451
N9-C11	1.448

angle	value (degrees)
C1-S2-C3	99.8
S2-C3-C4	111.3
C3-C4-O5	117.7
C3-C4-C6	118.9
O5-C4-C6	123.4
C4-C6-C7	118.7
C6-C7-O8	120.1
C6-C7-N9	124.0
O8-C7-N9	115.9
C7-N9-C10	121.3
C7-N9-C11	119.9
C10-N9-C11	117.5

### C#CC[C@H]1N[C@H]1N

bond	length (Å)
C1#C2	1.205
C2-C3	1.463
C3-C4	1.508
C4-N5	1.472
N5-C6	1.457
C6-N7	1.432
C6-C4	1.485

angle	value (degrees)
C1-C2-C3	178.2
C2-C3-C4	111.3
C3-C4-N5	115.7
C3-C4-C6	121.4
N5-C4-C6	59.1
C4-N5-C6	60.9
N5-C6-N7	115.2
N5-C6-C4	60.0
N7-C6-C4	124.6

### OCc1cccnn1

bond	length (Å)
O1-C2	1.400
C2-C3	1.508
C3:C4	1.399
C4:C5	1.372
C5:C6	1.399
C6:N7	1.324
N7:N8	1.336
N8:C3	1.324

angle	value (degrees)
O1-C2-C3	112.5
C2-C3-C4	121.9
C2-C3-N8	115.4
C4-C3-N8	122.7
C3-C4-C5	117.1
C4-C5-C6	117.3
C5-C6-N7	123.6
C6-N7-N8	118.6
N7-N8-C3	120.8